Calculated conformers (isolated molecules, atoms numbered as in the SMILES, hydrogens last, machine-learned potential, ±0.4 kJ/mol)

NC(=O)[C@@H]1C[C@@H]2CNCC[C@H]2[C@H](C(=O)O)C[C@@H]1Br:

conformer: shape | ΔE (kJ/mol)
1: H19-N1-C2-O3 161°; N1-C2-C4-C5 -123°; C11-C12-C13-O14 -35°; C12-C13-O15-H34 176°; C5 on C6 equatorial; C12 on C11 equatorial | 0.0
2: H19-N1-C2-O3 13°; N1-C2-C4-C5 -124°; C11-C12-C13-O14 126°; C12-C13-O15-H34 -177°; C5 on C6 equatorial; C12 on C11 equatorial | 2.1
3: H19-N1-C2-O3 -11°; N1-C2-C4-C5 9°; C11-C12-C13-O14 5°; C12-C13-O15-H34 -178°; C5 on C6 equatorial; C12 on C11 equatorial | 2.8
4: H19-N1-C2-O3 -159°; N1-C2-C4-C5 18°; C11-C12-C13-O14 116°; C12-C13-O15-H34 -180°; C5 on C6 equatorial; C12 on C11 equatorial | 4.9
5: H19-N1-C2-O3 -13°; N1-C2-C4-C5 97°; C11-C12-C13-O14 122°; C12-C13-O15-H34 -178°; C5 on C6 equatorial; C12 on C11 equatorial | 13.0

O=S(=O)(N[C@@H]1CCCCc2[nH]cnc21)C1CCCCC1:

1: O1-S2-N4-C5 -117°; S2-N4-C5-C6 -88°; O1-S2-C15-C16 -54°; S2 on C15 equatorial; hydrogen bond N4-H···N13 2.07 Å | 0.0
2: O1-S2-N4-C5 177°; S2-N4-C5-C6 -94°; O1-S2-C15-C16 -68°; S2 on C15 equatorial; hydrogen bond N4-H···N13 2.18 Å | 0.6
3: O1-S2-N4-C5 -11°; S2-N4-C5-C6 -126°; O1-S2-C15-C16 -74°; S2 on C15 equatorial; hydrogen bond N4-H···N13 2.21 Å | 16.7
4: O1-S2-N4-C5 121°; S2-N4-C5-C6 69°; O1-S2-C15-C16 176°; S2 on C15 equatorial | 17.9
5: O1-S2-N4-C5 -41°; S2-N4-C5-C6 31°; O1-S2-C15-C16 50°; S2 on C15 equatorial | 20.4

c1ccc2cc(COc3ccncc3)ccc2c1:

1: C5-C6-C7-O8 -148°; C6-C7-O8-C9 72°; C7-O8-C9-C10 -1° | 0.0
2: C5-C6-C7-O8 24°; C6-C7-O8-C9 73°; C7-O8-C9-C10 -3° | 0.0
3: C5-C6-C7-O8 121°; C6-C7-O8-C9 178°; C7-O8-C9-C10 -179° | 1.5
4: C5-C6-C7-O8 -105°; C6-C7-O8-C9 -179°; C7-O8-C9-C10 0° | 1.9

CC(C)C[C@@H](C)CCc1ccccc1:

1: C1-C2-C4-C5 57°; C2-C4-C5-C6 57°; C4-C5-C7-C8 62°; C5-C7-C8-C9 58°; C7-C8-C9-C10 68° | 0.0
2: C1-C2-C4-C5 -179°; C2-C4-C5-C6 172°; C4-C5-C7-C8 160°; C5-C7-C8-C9 -67°; C7-C8-C9-C10 -72° | 0.1
3: C1-C2-C4-C5 63°; C2-C4-C5-C6 63°; C4-C5-C7-C8 66°; C5-C7-C8-C9 58°; C7-C8-C9-C10 72° | 0.5
4: C1-C2-C4-C5 57°; C2-C4-C5-C6 57°; C4-C5-C7-C8 173°; C5-C7-C8-C9 -59°; C7-C8-C9-C10 -70° | 0.9
5: C1-C2-C4-C5 59°; C2-C4-C5-C6 61°; C4-C5-C7-C8 -64°; C5-C7-C8-C9 -179°; C7-C8-C9-C10 89° | 5.4

CC(C)c1cccc(CN(C)C)c1:

1: C1-C2-C4-C5 -117°; C7-C8-C9-N10 126°; C8-C9-N10-C11 -66° | 0.0
2: C1-C2-C4-C5 62°; C7-C8-C9-N10 126°; C8-C9-N10-C11 -66° | 0.3
3: C1-C2-C4-C5 -115°; C7-C8-C9-N10 46°; C8-C9-N10-C11 -171° | 0.4
4: C1-C2-C4-C5 64°; C7-C8-C9-N10 56°; C8-C9-N10-C11 -172° | 0.8
5: C1-C2-C4-C5 119°; C7-C8-C9-N10 90°; C8-C9-N10-C11 -63° | 4.6